Relaxed molecules: computed positions (Å); atoms in the order of the SMILES, hydrogens last

atom x y z
C1 1.134 1.174 -2.562
C2 0.664 0.890 -1.172
O3 1.337 1.043 -0.173
O4 -0.590 0.444 -1.148
C5 -1.136 0.196 0.158
C6 -0.566 -1.077 0.804
O7 -1.538 -2.081 0.847
C8 -0.053 -0.816 2.221
O9 -0.506 -1.422 3.156
O10 0.905 0.091 2.351
H11 2.153 1.539 -2.532
H12 0.480 1.910 -3.023
H13 1.077 0.264 -3.156
H14 -0.978 1.082 0.772
H15 -2.196 0.039 -0.006
H16 0.288 -1.410 0.204
H17 -1.595 -2.341 1.779
H18 1.125 0.475 1.478

Bonds of each atom but hydrogen, with their lengths:
C1: C2 1.495, H11 1.083, H12 1.087, H13 1.088
C2: C1 1.495, O3 1.214, O4 1.331
O3: C2 1.214
O4: C2 1.331, C5 1.437
C5: O4 1.437, C6 1.537, H14 1.089, H15 1.084
C6: C5 1.537, O7 1.398, C8 1.529, H16 1.096
O7: C6 1.398, H17 0.969
C8: C6 1.529, O9 1.203, O10 1.326
O9: C8 1.203
O10: C8 1.326, H18 0.979

Double bonds: C2=O3, C8=O9

C6 [C@H]: H16, O7, C8 anticlockwise seen from C5

SMILES: CC(=O)OC[C@H](O)C(=O)O

atom x y z
C1 1.341 1.507 2.071
C2 0.012 1.459 2.011
C3 -0.811 0.643 1.060
C4 0.015 -0.092 0.014
C5 0.710 0.858 -0.941
O6 1.765 0.606 -1.467
S7 -1.102 -1.116 -0.953
C8 -0.022 -2.105 -1.935
O9 -1.805 -1.977 -0.051
O10 -1.830 -0.234 -1.821
H11 1.836 2.127 2.804
H12 1.980 0.941 1.406
H13 -0.563 2.054 2.712
H14 -1.408 -0.081 1.617
H15 -1.528 1.292 0.550
H16 0.748 -0.767 0.458
H17 0.170 1.797 -1.145
H18 0.623 -1.464 -2.527
H19 -0.678 -2.690 -2.577
H20 0.553 -2.756 -1.284

Bonds of each atom but hydrogen, with their lengths:
C1: C2 1.331, H11 1.080, H12 1.082
C2: C1 1.331, C3 1.499, H13 1.084
C3: C2 1.499, C4 1.522, H14 1.091, H15 1.093
C4: C3 1.522, C5 1.516, S7 1.798, H16 1.091
C5: C4 1.516, O6 1.205, H17 1.102
O6: C5 1.205
S7: C4 1.798, C8 1.763, O9 1.431, O10 1.436
C8: S7 1.763, H18 1.085, H19 1.088, H20 1.085
O9: S7 1.431
O10: S7 1.436

Double bonds: C1=C2, C5=O6, S7=O9, S7=O10

C4 [C@H]: H16, C5, S7 anticlockwise seen from C3

SMILES: C=CC[C@H](C=O)S(C)(=O)=O

atom x y z
C1 1.585 1.680 1.383
C2 0.960 1.174 0.318
C3 -0.105 1.920 -0.427
C4 1.298 -0.207 -0.186
N5 0.182 -1.142 -0.146
C6 -0.389 -1.382 1.159
C7 -0.670 -1.170 -1.226
C8 -1.965 -1.519 -1.196
Cl9 -2.875 -1.633 -2.665
H10 1.358 2.671 1.752
H11 2.345 1.115 1.906
H12 -0.260 2.909 -0.002
H13 -1.052 1.378 -0.405
H14 0.166 2.033 -1.479
H15 2.114 -0.621 0.410
H16 1.638 -0.153 -1.223
H17 -1.117 -0.614 1.446
H18 0.409 -1.395 1.898
H19 -0.887 -2.351 1.164
H20 -0.214 -0.916 -2.174
H21 -2.520 -1.776 -0.310

Bonds of each atom but hydrogen, with their lengths:
C1: C2 1.334, H10 1.082, H11 1.082
C2: C1 1.334, C3 1.499, C4 1.508
C3: C2 1.499, H12 1.088, H13 1.091, H14 1.092
C4: C2 1.508, N5 1.456, H15 1.092, H16 1.093
N5: C4 1.456, C6 1.445, C7 1.376
C6: N5 1.445, H17 1.096, H18 1.088, H19 1.089
C7: N5 1.376, C8 1.342, H20 1.082
C8: C7 1.342, Cl9 1.732, H21 1.077
Cl9: C8 1.732

Double bonds: C1=C2, C7=C8

C7=C8 E: N5 and Cl9 on opposite sides

SMILES: C=C(C)CN(C)/C=C/Cl

atom x y z
C1 -2.790 1.911 1.861
C2 -2.100 0.641 1.499
N3 -0.837 0.553 1.440
C4 -0.285 -0.740 1.077
C5 0.628 -0.641 -0.119
C6 1.424 0.485 -0.329
C7 2.291 0.549 -1.411
C8 2.364 -0.524 -2.290
Cl9 3.448 -0.448 -3.641
C10 1.580 -1.652 -2.106
C11 0.713 -1.700 -1.019
H12 -3.449 2.227 1.052
H13 -2.062 2.692 2.058
H14 -3.414 1.763 2.743
H15 -2.736 -0.227 1.280
H16 0.295 -1.097 1.933
H17 -1.068 -1.482 0.878
H18 1.353 1.317 0.356
H19 2.909 1.420 -1.577
H20 1.642 -2.472 -2.805
H21 0.094 -2.576 -0.876

Bonds of each atom but hydrogen, with their lengths:
C1: C2 1.490, H12 1.090, H13 1.086, H14 1.091
C2: C1 1.490, N3 1.267, H15 1.098
N3: C2 1.267, C4 1.452
C4: N3 1.452, C5 1.508, H16 1.094, H17 1.097
C5: C4 1.508, C6 1.395, C11 1.392
C6: C5 1.395, C7 1.388, H18 1.080
C7: C6 1.388, C8 1.389, H19 1.081
C8: C7 1.389, Cl9 1.734, C10 1.386
Cl9: C8 1.734
C10: C8 1.386, C11 1.391, H20 1.079
C11: C5 1.392, C10 1.391, H21 1.082

Double bond: C2=N3
Aromatic bonds: C5:C6, C5:C11, C6:C7, C7:C8, C8:C10, C10:C11

C2=N3 E: C1 and C4 on opposite sides

SMILES: C/C=N/Cc1ccc(Cl)cc1